Electron affinities of radicals, computed (isolated molecules, 298.15 K, ±0.02 eV)

{"radical": "C=C[C](SC=CN(C)C)C(C)=O", "anion": "C=C[C-](SC=CN(C)C)C(C)=O", "electron_affinity_ev": 1.910}
{"radical": "[CH2]C(=O)C(C=C)SC=CN(C)C", "anion": "C=CC(SC=CN(C)C)C([CH2-])=O", "electron_affinity_ev": 2.143}